# Computed bond dissociation enthalpies (isolated molecules, 298.15 K, some bonds left out, from a machine-learned potential, ±0.6 kcal/mol)

## N#CCC(O)C(=O)CC(F)F

{"bond": "C-C", "radicals_formed": "[CH2]C#N + O=C([CH]O)CC(F)F", "bond_dissociation_enthalpy_kcal_per_mol": 62.4}
{"bond": "C-H", "radicals_formed": "N#CC[C](O)C(=O)CC(F)F + [H]", "bond_dissociation_enthalpy_kcal_per_mol": 81.0}
{"bond": "C-C", "radicals_formed": "N#CC[CH]O + O=[C]CC(F)F", "bond_dissociation_enthalpy_kcal_per_mol": 81.8}
{"bond": "C-C", "radicals_formed": "[CH2]C(=O)C(O)CC#N + F[CH]F", "bond_dissociation_enthalpy_kcal_per_mol": 86.6}
{"bond": "C-C", "radicals_formed": "N#CCC(O)[C]=O + [CH2]C(F)F", "bond_dissociation_enthalpy_kcal_per_mol": 87.5}
{"bond": "C-O", "radicals_formed": "N#CC[CH]C(=O)CC(F)F + [OH]", "bond_dissociation_enthalpy_kcal_per_mol": 88.6}
{"bond": "C-H", "radicals_formed": "N#C[CH]C(O)C(=O)CC(F)F + [H]", "bond_dissociation_enthalpy_kcal_per_mol": 93.6}
{"bond": "C-H", "radicals_formed": "N#CCC(O)C(=O)[CH]C(F)F + [H]", "bond_dissociation_enthalpy_kcal_per_mol": 95.9}
{"bond": "C-H", "radicals_formed": "N#CCC(O)C(=O)C[C](F)F + [H]", "bond_dissociation_enthalpy_kcal_per_mol": 102.0}
{"bond": "O-H", "radicals_formed": "N#CCC([O])C(=O)CC(F)F + [H]", "bond_dissociation_enthalpy_kcal_per_mol": 107.9}
{"bond": "C-C", "radicals_formed": "[C]#N + [CH2]C(O)C(=O)CC(F)F", "bond_dissociation_enthalpy_kcal_per_mol": 119.2}
{"bond": "C-F", "radicals_formed": "N#CCC(O)C(=O)C[CH]F + [F]", "bond_dissociation_enthalpy_kcal_per_mol": 120.0}

## N#CCC(O)C(=O)C[N+](=O)[O-]

{"bond": "C-N", "radicals_formed": "[CH2]C(=O)C(O)CC#N + O=[N+][O-]", "bond_dissociation_enthalpy_kcal_per_mol": 48.7}
{"bond": "C-C", "radicals_formed": "[CH2]C#N + O=C([CH]O)C[N+](=O)[O-]", "bond_dissociation_enthalpy_kcal_per_mol": 62.2}
{"bond": "C-H", "radicals_formed": "N#CC[C](O)C(=O)C[N+](=O)[O-] + [H]", "bond_dissociation_enthalpy_kcal_per_mol": 79.4}
{"bond": "C-C", "radicals_formed": "N#CC[CH]O + O=[C]C[N+](=O)[O-]", "bond_dissociation_enthalpy_kcal_per_mol": 81.5}
{"bond": "C-C", "radicals_formed": "N#CCC(O)[C]=O + [CH2][N+](=O)[O-]", "bond_dissociation_enthalpy_kcal_per_mol": 82.2}
{"bond": "C-O", "radicals_formed": "N#CC[CH]C(=O)C[N+](=O)[O-] + [OH]", "bond_dissociation_enthalpy_kcal_per_mol": 88.5}
{"bond": "C-H", "radicals_formed": "N#C[CH]C(O)C(=O)C[N+](=O)[O-] + [H]", "bond_dissociation_enthalpy_kcal_per_mol": 95.7}
{"bond": "C-H", "radicals_formed": "N#CCC(O)C(=O)[CH][N+](=O)[O-] + [H]", "bond_dissociation_enthalpy_kcal_per_mol": 96.5}
{"bond": "O-H", "radicals_formed": "N#CCC([O])C(=O)C[N+](=O)[O-] + [H]", "bond_dissociation_enthalpy_kcal_per_mol": 108.0}
{"bond": "C-C", "radicals_formed": "[C]#N + [CH2]C(O)C(=O)C[N+](=O)[O-]", "bond_dissociation_enthalpy_kcal_per_mol": 119.7}

## N#CCCC(=O)C(O)OC(F)(F)F

{"bond": "C-C", "radicals_formed": "[CH2]C#N + [CH2]C(=O)C(O)OC(F)(F)F", "bond_dissociation_enthalpy_kcal_per_mol": 75.7}
{"bond": "C-O", "radicals_formed": "N#CCCC(=O)[CH]O + [O]C(F)(F)F", "bond_dissociation_enthalpy_kcal_per_mol": 81.9}
{"bond": "C-C", "radicals_formed": "N#CCC[C]=O + O[CH]OC(F)(F)F", "bond_dissociation_enthalpy_kcal_per_mol": 82.4}
{"bond": "C-H", "radicals_formed": "N#CCCC(=O)[C](O)OC(F)(F)F + [H]", "bond_dissociation_enthalpy_kcal_per_mol": 84.8}
{"bond": "C-C", "radicals_formed": "[CH2]CC#N + O=[C]C(O)OC(F)(F)F", "bond_dissociation_enthalpy_kcal_per_mol": 89.6}
{"bond": "C-O", "radicals_formed": "N#CCCC(=O)[CH]OC(F)(F)F + [OH]", "bond_dissociation_enthalpy_kcal_per_mol": 90.8}
{"bond": "C-H", "radicals_formed": "N#CC[CH]C(=O)C(O)OC(F)(F)F + [H]", "bond_dissociation_enthalpy_kcal_per_mol": 93.3}
{"bond": "C-H", "radicals_formed": "N#C[CH]CC(=O)C(O)OC(F)(F)F + [H]", "bond_dissociation_enthalpy_kcal_per_mol": 93.8}
{"bond": "C-O", "radicals_formed": "N#CCCC(=O)C([O])O + F[C](F)F", "bond_dissociation_enthalpy_kcal_per_mol": 99.7}
{"bond": "O-H", "radicals_formed": "N#CCCC(=O)C([O])OC(F)(F)F + [H]", "bond_dissociation_enthalpy_kcal_per_mol": 106.5}
{"bond": "C-C", "radicals_formed": "[C]#N + [CH2]CC(=O)C(O)OC(F)(F)F", "bond_dissociation_enthalpy_kcal_per_mol": 119.4}
{"bond": "C-F", "radicals_formed": "N#CCCC(=O)C(O)O[C](F)F + [F]", "bond_dissociation_enthalpy_kcal_per_mol": 127.7}

## N#CCCC(=O)C(O)Oc1ccccc1

{"bond": "C-O", "radicals_formed": "N#CCCC(=O)[CH]O + [O]c1ccccc1", "bond_dissociation_enthalpy_kcal_per_mol": 53.2}
{"bond": "C-C", "radicals_formed": "[CH2]C#N + [CH2]C(=O)C(O)Oc1ccccc1", "bond_dissociation_enthalpy_kcal_per_mol": 76.5}
{"bond": "C-H", "radicals_formed": "N#CCCC(=O)[C](O)Oc1ccccc1 + [H]", "bond_dissociation_enthalpy_kcal_per_mol": 79.8}
{"bond": "C-C", "radicals_formed": "N#CCC[C]=O + O[CH]Oc1ccccc1", "bond_dissociation_enthalpy_kcal_per_mol": 82.4}
{"bond": "C-O", "radicals_formed": "N#CCCC(=O)[CH]Oc1ccccc1 + [OH]", "bond_dissociation_enthalpy_kcal_per_mol": 88.6}
{"bond": "C-C", "radicals_formed": "[CH2]CC#N + O=[C]C(O)Oc1ccccc1", "bond_dissociation_enthalpy_kcal_per_mol": 88.8}
{"bond": "C-H", "radicals_formed": "N#CC[CH]C(=O)C(O)Oc1ccccc1 + [H]", "bond_dissociation_enthalpy_kcal_per_mol": 93.5}
{"bond": "C-H", "radicals_formed": "N#C[CH]CC(=O)C(O)Oc1ccccc1 + [H]", "bond_dissociation_enthalpy_kcal_per_mol": 93.5}
{"bond": "C-O", "radicals_formed": "N#CCCC(=O)C([O])O + [c]1ccccc1", "bond_dissociation_enthalpy_kcal_per_mol": 99.6}
{"bond": "O-H", "radicals_formed": "N#CCCC(=O)C([O])Oc1ccccc1 + [H]", "bond_dissociation_enthalpy_kcal_per_mol": 106.7}
{"bond": "C-H", "radicals_formed": "N#CCCC(=O)C(O)Oc1c[c]ccc1 + [H]", "bond_dissociation_enthalpy_kcal_per_mol": 112.7}
{"bond": "C-H", "radicals_formed": "N#CCCC(=O)C(O)Oc1[c]cccc1 + [H]", "bond_dissociation_enthalpy_kcal_per_mol": 113.4}
{"bond": "C-H", "radicals_formed": "N#CCCC(=O)C(O)Oc1cc[c]cc1 + [H]", "bond_dissociation_enthalpy_kcal_per_mol": 113.7}
{"bond": "C-C", "radicals_formed": "[C]#N + [CH2]CC(=O)C(O)Oc1ccccc1", "bond_dissociation_enthalpy_kcal_per_mol": 120.0}

## N#Cc1ccc(C(O)C(=O)CS)cc1

{"bond": "C-S", "radicals_formed": "[CH2]C(=O)C(O)c1ccc(C#N)cc1 + [SH]", "bond_dissociation_enthalpy_kcal_per_mol": 67.9}
{"bond": "C-C", "radicals_formed": "N#Cc1ccc([CH]O)cc1 + O=[C]CS", "bond_dissociation_enthalpy_kcal_per_mol": 68.1}
{"bond": "C-H", "radicals_formed": "N#Cc1ccc([C](O)C(=O)CS)cc1 + [H]", "bond_dissociation_enthalpy_kcal_per_mol": 75.0}
{"bond": "C-O", "radicals_formed": "N#Cc1ccc([CH]C(=O)CS)cc1 + [OH]", "bond_dissociation_enthalpy_kcal_per_mol": 80.5}
{"bond": "C-C", "radicals_formed": "N#Cc1ccc(C(O)[C]=O)cc1 + [CH2]S", "bond_dissociation_enthalpy_kcal_per_mol": 80.6}
{"bond": "C-H", "radicals_formed": "N#Cc1ccc(C(O)C(=O)[CH]S)cc1 + [H]", "bond_dissociation_enthalpy_kcal_per_mol": 81.2}
{"bond": "C-C", "radicals_formed": "N#Cc1cc[c]cc1 + O=C([CH]O)CS", "bond_dissociation_enthalpy_kcal_per_mol": 84.5}
{"bond": "S-H", "radicals_formed": "N#Cc1ccc(C(O)C(=O)C[S])cc1 + [H]", "bond_dissociation_enthalpy_kcal_per_mol": 87.6}
{"bond": "O-H", "radicals_formed": "N#Cc1ccc(C([O])C(=O)CS)cc1 + [H]", "bond_dissociation_enthalpy_kcal_per_mol": 107.4}
{"bond": "C-H", "radicals_formed": "N#Cc1c[c]c(C(O)C(=O)CS)cc1 + [H]", "bond_dissociation_enthalpy_kcal_per_mol": 113.2}
{"bond": "C-H", "radicals_formed": "N#Cc1[c]cc(C(O)C(=O)CS)cc1 + [H]", "bond_dissociation_enthalpy_kcal_per_mol": 114.7}
{"bond": "C-C", "radicals_formed": "[C]#N + O=C(CS)C(O)c1cc[c]cc1", "bond_dissociation_enthalpy_kcal_per_mol": 133.5}

## N#Cc1ccc(CC(=O)C(N)O)cc1

{"bond": "C-N", "radicals_formed": "N#Cc1ccc(CC(=O)[CH]O)cc1 + [NH2]", "bond_dissociation_enthalpy_kcal_per_mol": 73.2}
{"bond": "C-H", "radicals_formed": "N#Cc1ccc(CC(=O)[C](N)O)cc1 + [H]", "bond_dissociation_enthalpy_kcal_per_mol": 73.4}
{"bond": "C-C", "radicals_formed": "[CH2]c1ccc(C#N)cc1 + NC(O)[C]=O", "bond_dissociation_enthalpy_kcal_per_mol": 74.7}
{"bond": "C-O", "radicals_formed": "N#Cc1ccc(CC(=O)[CH]N)cc1 + [OH]", "bond_dissociation_enthalpy_kcal_per_mol": 77.3}
{"bond": "C-C", "radicals_formed": "N#Cc1ccc(C[C]=O)cc1 + N[CH]O", "bond_dissociation_enthalpy_kcal_per_mol": 82.0}
{"bond": "C-H", "radicals_formed": "N#Cc1ccc([CH]C(=O)C(N)O)cc1 + [H]", "bond_dissociation_enthalpy_kcal_per_mol": 83.2}
{"bond": "C-C", "radicals_formed": "N#Cc1cc[c]cc1 + [CH2]C(=O)C(N)O", "bond_dissociation_enthalpy_kcal_per_mol": 96.6}
{"bond": "N-H", "radicals_formed": "N#Cc1ccc(CC(=O)C([NH])O)cc1 + [H]", "bond_dissociation_enthalpy_kcal_per_mol": 101.6}
{"bond": "C-H", "radicals_formed": "N#Cc1c[c]c(CC(=O)C(N)O)cc1 + [H]", "bond_dissociation_enthalpy_kcal_per_mol": 113.6}
{"bond": "C-H", "radicals_formed": "N#Cc1[c]cc(CC(=O)C(N)O)cc1 + [H]", "bond_dissociation_enthalpy_kcal_per_mol": 114.5}
{"bond": "C-C", "radicals_formed": "[C]#N + NC(O)C(=O)Cc1cc[c]cc1", "bond_dissociation_enthalpy_kcal_per_mol": 133.6}